Geometry (calculated, isolated molecules, Å, at the energy minimum)

**Cc1ccc(CC(N)(C#N)C#N)cc1, C11H11N3**

25
Cc1ccc(CC(N)(C#N)C#N)cc1
H -1.50 1.32 0.86
H -1.93 -1.18 0.06
C 1.96 -2.77 2.09
H -0.72 -2.62 1.65
C -0.85 -1.12 0.13
N -2.66 3.42 -2.75
H 1.35 -3.01 2.95
H 1.79 0.54 -1.19
C -0.17 -1.93 1.03
C 1.23 -0.15 -0.57
C 1.22 -1.87 1.14
C -0.90 0.68 -1.63
H -1.86 0.24 -1.91
C -0.16 -0.22 -0.68
C 1.91 -0.97 0.33
H 2.88 -2.30 2.44
H -0.32 0.86 -2.54
C 0.03 2.81 -0.75
N 1.01 3.36 -0.51
H 2.99 -0.90 0.40
C -1.23 2.06 -1.00
H -2.24 2.76 0.63
C -2.03 2.83 -1.97
N -2.03 1.87 0.20
H 2.23 -3.70 1.60

Rotational constants (GHz): 1.661, 0.382, 0.347

**COCC(=O)[C@@H](C)O, C5H10O3**

18
COCC(=O)[C@@H](C)O
C 1.98 1.80 -0.50
O -2.40 0.44 0.28
H 2.80 1.48 -1.13
H -0.51 -1.89 1.65
H -0.33 -1.21 -1.32
C -0.17 1.19 0.15
O 0.94 0.85 -0.63
C 0.01 -1.88 0.69
H 2.32 1.86 0.54
H 0.22 -2.91 0.41
C -1.25 0.15 0.02
H -0.59 2.16 -0.14
H 1.65 2.79 -0.82
H 0.95 -1.34 0.78
C -0.88 -1.26 -0.38
H -2.78 -1.46 -0.26
O -2.05 -2.02 -0.56
H 0.10 1.25 1.22

Rotational constants (GHz): 3.452, 1.276, 1.044